**Dissociation curves (computed, gas phase, molecules kept rigid in the shapes that they have in contact, zero with the same shapes far apart, from a machine-learned potential, ±0.4 kJ/mol)**

C/C(O)=C/C#N and C=C (ethylene), H···C

| distance (Å) | interaction energy (kJ/mol) |
| --- | --- |
| 2.01 | -11 |
| 2.21 | -19 |
| 2.41 | -20 |
| 2.61 | -19 |
| 2.81 | -17 |
| 3.11 | -13 |
| 3.41 | -10 |
| 3.91 | -6 |
| 4.41 | -3 |
| 5.41 | -1 |
| 6.41 | 0 |
| 8.41 | 0 |

NCNC(N)=O and CN (methylamine), H···N

| distance (Å) | interaction energy (kJ/mol) |
| --- | --- |
| 1.77 | -23 |
| 1.97 | -36 |
| 2.17 | -39 |
| 2.37 | -37 |
| 2.57 | -33 |
| 2.87 | -27 |
| 3.17 | -21 |
| 3.67 | -14 |
| 4.17 | -9 |
| 5.17 | -4 |
| 6.17 | -2 |
| 8.17 | -1 |

C[C@@](N)(O)C#N and CN (methylamine), H···N

| distance (Å) | interaction energy (kJ/mol) |
| --- | --- |
| 1.39 | -17 |
| 1.59 | -46 |
| 1.79 | -52 |
| 1.99 | -49 |
| 2.19 | -42 |
| 2.49 | -31 |
| 2.79 | -22 |
| 3.29 | -12 |
| 3.79 | -7 |
| 4.79 | -2 |
| 5.79 | -1 |
| 7.79 | 0 |

NCC[C@@H](N)O and CCO (ethanol), O···H

| distance (Å) | interaction energy (kJ/mol) |
| --- | --- |
| 1.45 | -15 |
| 1.65 | -37 |
| 1.85 | -41 |
| 2.05 | -39 |
| 2.25 | -34 |
| 2.55 | -26 |
| 2.85 | -19 |
| 3.35 | -11 |
| 3.85 | -7 |
| 4.85 | -3 |
| 5.85 | -1 |
| 7.85 | 0 |

COC (dimethyl ether) and C=CC=O (acrolein), O···C

| distance (Å) | interaction energy (kJ/mol) |
| --- | --- |
| 2.92 | -7 |
| 3.12 | -16 |
| 3.32 | -18 |
| 3.52 | -17 |
| 3.72 | -14 |
| 4.02 | -11 |
| 4.32 | -8 |
| 4.82 | -5 |
| 5.32 | -3 |
| 6.32 | -2 |
| 7.32 | -1 |
| 9.32 | 0 |

C[P@@H]OC(C)=O and NC=O (formamide), O···H

| distance (Å) | interaction energy (kJ/mol) |
| --- | --- |
| 1.57 | -17 |
| 1.77 | -34 |
| 1.97 | -37 |
| 2.17 | -35 |
| 2.37 | -31 |
| 2.67 | -24 |
| 2.97 | -18 |
| 3.47 | -12 |
| 3.97 | -8 |
| 4.97 | -4 |
| 5.97 | -2 |
| 7.97 | -1 |